Calculated vibrations (gas phase, harmonic):

C[P@](CCCO)[C@@H](CO)c1ccc[nH]1, C10H18NO2P:

Frequencies (harmonic, cm-1): 30, 62, 81, 93, 113, 136, 161, 186, 197, 210, 221, 252, 270, 300, 337, 362, 368, 441, 490, 504, 551, 627, 639, 675, 680, 697, 722, 733, 771, 803, 818, 858, 875, 886, 896, 901, 938, 970, 988, 1030, 1041, 1045, 1058, 1106, 1106, 1110, 1140, 1162, 1181, 1215, 1221, 1271, 1282, 1303, 1315, 1320, 1334, 1390, 1407, 1412, 1429, 1442, 1454, 1466, 1469, 1472, 1475, 1495, 1504, 1509, 1512, 1614, 3000, 3006, 3022, 3029, 3037, 3045, 3057, 3084, 3104, 3112, 3115, 3136, 3244, 3257, 3277, 3646, 3670, 3701
Zero-point energy: 721.8 kJ/mol
Entropy at 298.15 K (vibrations below 60 cm^-1 counted as 60): 516.6 J/(mol K)
Rotational constants (GHz): 1.199, 0.365, 0.328

C[P@](CCCO)[C@H]1Cc2cnncc21, C10H15N2OP:

Frequencies (harmonic, cm-1): 25, 43, 67, 84, 130, 140, 173, 181, 218, 238, 265, 307, 330, 360, 381, 448, 465, 491, 502, 595, 624, 662, 689, 729, 764, 812, 833, 852, 871, 888, 905, 921, 941, 948, 955, 984, 1026, 1035, 1037, 1103, 1110, 1116, 1139, 1159, 1202, 1214, 1216, 1228, 1263, 1272, 1276, 1318, 1330, 1337, 1382, 1404, 1427, 1462, 1466, 1471, 1479, 1485, 1492, 1511, 1611, 1616, 3010, 3014, 3030, 3031, 3062, 3072, 3079, 3087, 3101, 3119, 3128, 3130, 3188, 3196, 3753
Zero-point energy: 628.1 kJ/mol
Entropy at 298.15 K (vibrations below 60 cm^-1 counted as 60): 498.5 J/(mol K)
Rotational constants (GHz): 1.193, 0.365, 0.345

C[P@](CCCO)C[C@]1(C)CS[C@H]2NCS[C@@H]2C1, C12H24NOPS2:

Frequencies (harmonic, cm-1): 25, 32, 48, 68, 74, 94, 119, 141, 159, 173, 184, 204, 220, 233, 252, 257, 279, 283, 299, 317, 333, 342, 366, 384, 398, 424, 483, 496, 539, 580, 678, 691, 721, 728, 748, 782, 792, 806, 815, 828, 858, 859, 874, 902, 914, 918, 933, 968, 972, 982, 1017, 1024, 1059, 1078, 1102, 1108, 1114, 1132, 1134, 1144, 1165, 1181, 1210, 1218, 1222, 1240, 1272, 1273, 1290, 1299, 1311, 1319, 1323, 1329, 1350, 1354, 1380, 1388, 1394, 1411, 1419, 1449, 1465, 1465, 1473, 1478, 1479, 1488, 1490, 1499, 1508, 1515, 1520, 3001, 3007, 3016, 3018, 3020, 3023, 3025, 3026, 3028, 3056, 3060, 3061, 3075, 3084, 3085, 3097, 3097, 3100, 3112, 3128, 3133, 3150, 3490, 3842
Zero-point energy: 929.5 kJ/mol
Entropy at 298.15 K (vibrations below 60 cm^-1 counted as 60): 606.7 J/(mol K)
Rotational constants (GHz): 0.743, 0.126, 0.126

C[P@](CCCO)C[C@]1(C)CS[C@@H]2NCS[C@@H]2C1, C12H24NOPS2:

Frequencies (harmonic, cm-1): 27, 33, 42, 69, 77, 94, 113, 143, 159, 189, 207, 220, 226, 230, 250, 298, 303, 314, 319, 346, 358, 362, 376, 393, 464, 481, 500, 512, 534, 618, 662, 684, 700, 737, 769, 781, 791, 802, 808, 821, 855, 858, 877, 906, 913, 918, 924, 956, 960, 977, 989, 1036, 1046, 1051, 1089, 1092, 1111, 1130, 1144, 1164, 1170, 1176, 1205, 1213, 1226, 1249, 1264, 1276, 1286, 1292, 1300, 1318, 1320, 1328, 1345, 1355, 1381, 1388, 1402, 1410, 1432, 1447, 1460, 1471, 1472, 1476, 1477, 1484, 1488, 1502, 1504, 1510, 1512, 3001, 3003, 3007, 3021, 3026, 3031, 3032, 3043, 3052, 3056, 3060, 3072, 3081, 3081, 3084, 3097, 3100, 3101, 3104, 3117, 3138, 3150, 3498, 3740
Zero-point energy: 931.0 kJ/mol
Entropy at 298.15 K (vibrations below 60 cm^-1 counted as 60): 596.5 J/(mol K)
Rotational constants (GHz): 0.824, 0.147, 0.139

C[P@](CCCO)C[C@@]1(C)CS[C@H]2NCS[C@@H]2C1, C12H24NOPS2:

Frequencies (harmonic, cm-1): 13, 28, 40, 60, 76, 96, 110, 154, 180, 184, 199, 208, 224, 237, 246, 252, 267, 280, 291, 306, 344, 368, 379, 382, 391, 427, 490, 497, 514, 582, 658, 678, 703, 719, 752, 779, 791, 796, 821, 828, 857, 880, 889, 902, 911, 918, 922, 964, 970, 980, 1029, 1051, 1062, 1066, 1075, 1092, 1117, 1131, 1149, 1158, 1167, 1185, 1213, 1219, 1221, 1247, 1270, 1274, 1289, 1294, 1298, 1314, 1320, 1327, 1337, 1345, 1356, 1387, 1388, 1407, 1444, 1454, 1464, 1464, 1468, 1473, 1478, 1484, 1489, 1500, 1507, 1508, 1526, 3011, 3017, 3020, 3021, 3022, 3024, 3026, 3030, 3032, 3054, 3059, 3073, 3078, 3083, 3084, 3086, 3093, 3098, 3112, 3114, 3130, 3150, 3495, 3862
Zero-point energy: 929.3 kJ/mol
Entropy at 298.15 K (vibrations below 60 cm^-1 counted as 60): 604.0 J/(mol K)
Rotational constants (GHz): 0.741, 0.159, 0.149

C[P@](CCCO)c1nccc(NN)n1, C8H15N4OP:

Frequencies (harmonic, cm-1): 39, 58, 76, 102, 125, 142, 162, 184, 194, 200, 230, 267, 278, 298, 312, 357, 388, 440, 482, 506, 538, 629, 663, 668, 696, 717, 742, 772, 799, 851, 881, 904, 906, 916, 927, 947, 1004, 1008, 1035, 1097, 1099, 1110, 1179, 1190, 1232, 1238, 1246, 1281, 1301, 1318, 1334, 1371, 1375, 1390, 1394, 1439, 1468, 1471, 1478, 1490, 1529, 1548, 1584, 1624, 1629, 1710, 3008, 3032, 3033, 3035, 3065, 3076, 3093, 3121, 3143, 3175, 3247, 3491, 3492, 3545, 3585
Zero-point energy: 632.3 kJ/mol
Entropy at 298.15 K (vibrations below 60 cm^-1 counted as 60): 512.5 J/(mol K)
Rotational constants (GHz): 0.730, 0.530, 0.326